Vibrations, computed (gas phase, harmonic)

**C[C@@H](CC[N+](=O)[O-])C(N)=O, C5H10N2O3**

Vibrational wavenumbers, cm⁻¹: 40, 42, 93, 124, 150, 227, 258, 274, 299, 408, 423, 476, 490, 601, 612, 642, 718, 765, 786, 883, 890, 947, 1022, 1026, 1087, 1126, 1146, 1160, 1211, 1260, 1301, 1341, 1372, 1388, 1413, 1417, 1436, 1482, 1490, 1500, 1514, 1606, 1640, 1764, 3046, 3053, 3058, 3103, 3113, 3125, 3137, 3178, 3579, 3713
Zero-point energy: 430.4 kJ/mol
Entropy at 298.15 K (vibrations below 60 cm^-1 counted as 60): 425.6 J/(mol K)
Rotational constants (GHz): 2.132, 0.905, 0.772

**CC[C@@H]1C[C@@H](C(C)(C)C)CCC1=O, C12H22O**

Vibrational wavenumbers, cm⁻¹: 23, 53, 81, 93, 152, 176, 209, 236, 249, 259, 264, 271, 290, 332, 342, 370, 396, 439, 448, 466, 503, 527, 598, 701, 724, 789, 805, 827, 873, 909, 942, 949, 952, 957, 974, 977, 1035, 1042, 1046, 1068, 1070, 1082, 1137, 1146, 1171, 1196, 1229, 1256, 1268, 1281, 1285, 1297, 1302, 1327, 1338, 1363, 1377, 1381, 1390, 1402, 1404, 1405, 1425, 1431, 1474, 1486, 1492, 1492, 1498, 1499, 1506, 1507, 1512, 1515, 1518, 1528, 1765, 2993, 3025, 3026, 3028, 3030, 3032, 3034, 3039, 3040, 3055, 3077, 3086, 3096, 3098, 3101, 3105, 3114, 3116, 3116, 3118, 3118, 3119
Zero-point energy: 841.4 kJ/mol
Entropy at 298.15 K (vibrations below 60 cm^-1 counted as 60): 494.9 J/(mol K)
Rotational constants (GHz): 1.365, 0.480, 0.425